**Computed geometry (isolated molecules, Å, at the energy minimum)**

22
C10H9ClFN
H 0.331 0.512 -2.004
H 2.700 -1.870 1.620
H -2.063 2.193 1.411
H 0.229 -1.951 1.493
N -1.899 2.667 -1.710
C 0.843 -0.012 -1.207
C 0.105 -0.728 -0.266
C -1.544 1.607 0.655
F -1.849 -0.300 1.959
H -0.480 1.605 0.890
H -1.733 -0.464 -1.326
H 2.800 0.594 -1.874
C 0.787 -1.395 0.753
H -1.774 -1.756 -0.136
C 2.231 0.041 -1.142
H -3.147 0.170 0.511
C 2.173 -1.351 0.833
Cl 4.611 -0.577 -0.031
C 2.884 -0.631 -0.119
C -1.740 2.223 -0.655
C -2.068 0.176 0.672
C -1.397 -0.752 -0.328

Structure: N#CC[C@H](F)Cc1ccc(Cl)cc1

12
C4H2F3NS2
F -0.321 -0.676 2.694
C -0.841 0.009 1.670
N -0.387 0.491 -0.701
C 0.005 -0.148 0.447
C 1.142 -0.887 0.380
H -0.776 1.536 -3.019
H 1.615 -1.459 1.157
S 0.339 0.847 -3.285
S 1.782 -0.793 -1.207
F -2.081 -0.441 1.471
C 0.460 0.236 -1.653
F -0.936 1.285 2.044

Structure: FC(F)(F)c1csc(S)n1